# Bond lengths and angles of COC(=O)C[C@H](Cl)C(=O)O (computed, isolated molecules, atoms numbered as in the SMILES, hydrogens last)

bond: length (Å)
C1-O2: 1.434
O2-C3: 1.337
C3=O4: 1.204
C3-C5: 1.507
C5-C6: 1.510
C6-Cl7: 1.789
C6-C8: 1.514
C8=O9: 1.201
C8-O10: 1.340

angle: value (degrees)
C1-O2-C3: 114.4
O2-C3-O4: 124.1
O2-C3-C5: 111.4
O4-C3-C5: 124.5
C3-C5-C6: 110.9
C5-C6-Cl7: 110.1
C5-C6-C8: 111.6
Cl7-C6-C8: 107.7
C6-C8-O9: 124.5
C6-C8-O10: 111.6
O9-C8-O10: 123.9